Calculated bond lengths and angles (isolated molecules, atoms numbered as in the SMILES, hydrogens last)

C=C/C(=C/C1CCNCC1)[C@H]1O[C@@H](C#N)CC[C@@H]1C(F)(F)F

{"bond": "C1=C2", "length_angstrom": 1.335}
{"bond": "C2-C3", "length_angstrom": 1.472}
{"bond": "C3=C4", "length_angstrom": 1.342}
{"bond": "C4-C5", "length_angstrom": 1.494}
{"bond": "C5-C6", "length_angstrom": 1.532}
{"bond": "C6-C7", "length_angstrom": 1.520}
{"bond": "C7-N8", "length_angstrom": 1.460}
{"bond": "N8-C9", "length_angstrom": 1.459}
{"bond": "C9-C10", "length_angstrom": 1.520}
{"bond": "C3-C11", "length_angstrom": 1.510}
{"bond": "C11-O12", "length_angstrom": 1.438}
{"bond": "O12-C13", "length_angstrom": 1.415}
{"bond": "C13-C14", "length_angstrom": 1.484}
{"bond": "C14#N15", "length_angstrom": 1.157}
{"bond": "C13-C16", "length_angstrom": 1.520}
{"bond": "C16-C17", "length_angstrom": 1.528}
{"bond": "C17-C18", "length_angstrom": 1.544}
{"bond": "C18-C19", "length_angstrom": 1.513}
{"bond": "C19-F20", "length_angstrom": 1.342}
{"bond": "C19-F21", "length_angstrom": 1.333}
{"bond": "C19-F22", "length_angstrom": 1.341}
{"bond": "C10-C5", "length_angstrom": 1.533}
{"bond": "C18-C11", "length_angstrom": 1.538}
{"bond": "C1-H23", "length_angstrom": 1.080}
{"bond": "C1-H24", "length_angstrom": 1.082}
{"bond": "C2-H25", "length_angstrom": 1.086}
{"bond": "C4-H26", "length_angstrom": 1.087}
{"bond": "C5-H27", "length_angstrom": 1.090}
{"bond": "C6-H28", "length_angstrom": 1.093}
{"bond": "C6-H29", "length_angstrom": 1.091}
{"bond": "C7-H30", "length_angstrom": 1.101}
{"bond": "C7-H31", "length_angstrom": 1.090}
{"bond": "N8-H32", "length_angstrom": 1.011}
{"bond": "C9-H33", "length_angstrom": 1.101}
{"bond": "C9-H34", "length_angstrom": 1.090}
{"bond": "C10-H35", "length_angstrom": 1.093}
{"bond": "C10-H36", "length_angstrom": 1.092}
{"bond": "C11-H37", "length_angstrom": 1.095}
{"bond": "C13-H38", "length_angstrom": 1.090}
{"bond": "C16-H39", "length_angstrom": 1.089}
{"bond": "C16-H40", "length_angstrom": 1.090}
{"bond": "C17-H41", "length_angstrom": 1.088}
{"bond": "C17-H42", "length_angstrom": 1.089}
{"bond": "C18-H43", "length_angstrom": 1.090}

{"angle": "C1-C2-C3", "value_degrees": 124.5}
{"angle": "C2-C3-C4", "value_degrees": 121.1}
{"angle": "C2-C3-C11", "value_degrees": 115.2}
{"angle": "C4-C3-C11", "value_degrees": 123.7}
{"angle": "C3-C4-C5", "value_degrees": 128.9}
{"angle": "C4-C5-C6", "value_degrees": 111.0}
{"angle": "C4-C5-C10", "value_degrees": 110.3}
{"angle": "C6-C5-C10", "value_degrees": 109.7}
{"angle": "C5-C6-C7", "value_degrees": 110.6}
{"angle": "C6-C7-N8", "value_degrees": 109.4}
{"angle": "C7-N8-C9", "value_degrees": 111.0}
{"angle": "N8-C9-C10", "value_degrees": 109.3}
{"angle": "C9-C10-C5", "value_degrees": 110.5}
{"angle": "C3-C11-O12", "value_degrees": 107.4}

O=C[C@H](CBr)C1CCC1

{"bond": "O1=C2", "length_angstrom": 1.205}
{"bond": "C2-C3", "length_angstrom": 1.509}
{"bond": "C3-C4", "length_angstrom": 1.513}
{"bond": "C4-Br5", "length_angstrom": 1.947}
{"bond": "C3-C6", "length_angstrom": 1.527}
{"bond": "C6-C7", "length_angstrom": 1.545}
{"bond": "C7-C8", "length_angstrom": 1.544}
{"bond": "C8-C9", "length_angstrom": 1.544}
{"bond": "C9-C6", "length_angstrom": 1.547}
{"bond": "C2-H10", "length_angstrom": 1.108}
{"bond": "C3-H11", "length_angstrom": 1.091}
{"bond": "C4-H12", "length_angstrom": 1.085}
{"bond": "C4-H13", "length_angstrom": 1.087}
{"bond": "C6-H14", "length_angstrom": 1.094}
{"bond": "C7-H15", "length_angstrom": 1.090}
{"bond": "C7-H16", "length_angstrom": 1.087}
{"bond": "C8-H17", "length_angstrom": 1.089}
{"bond": "C8-H18", "length_angstrom": 1.087}
{"bond": "C9-H19", "length_angstrom": 1.088}
{"bond": "C9-H20", "length_angstrom": 1.091}

{"angle": "O1-C2-C3", "value_degrees": 124.0}
{"angle": "C2-C3-C4", "value_degrees": 111.3}
{"angle": "C2-C3-C6", "value_degrees": 108.0}
{"angle": "C4-C3-C6", "value_degrees": 109.7}
{"angle": "C3-C4-Br5", "value_degrees": 111.2}
{"angle": "C3-C6-C7", "value_degrees": 118.4}
{"angle": "C3-C6-C9", "value_degrees": 118.4}
{"angle": "C7-C6-C9", "value_degrees": 88.3}
{"angle": "C6-C7-C8", "value_degrees": 88.1}
{"angle": "C7-C8-C9", "value_degrees": 88.4}
{"angle": "C8-C9-C6", "value_degrees": 88.1}

COC(=O)[C@H](CC(F)(F)F)OC(C)=O

{"bond": "C1-O2", "length_angstrom": 1.435}
{"bond": "O2-C3", "length_angstrom": 1.336}
{"bond": "C3=O4", "length_angstrom": 1.199}
{"bond": "C3-C5", "length_angstrom": 1.523}
{"bond": "C5-C6", "length_angstrom": 1.519}
{"bond": "C6-C7", "length_angstrom": 1.507}
{"bond": "C7-F8", "length_angstrom": 1.339}
{"bond": "C7-F9", "length_angstrom": 1.339}
{"bond": "C7-F10", "length_angstrom": 1.333}
{"bond": "C5-O11", "length_angstrom": 1.417}
{"bond": "O11-C12", "length_angstrom": 1.356}
{"bond": "C12-C13", "length_angstrom": 1.495}
{"bond": "C12=O14", "length_angstrom": 1.202}
{"bond": "C1-H15", "length_angstrom": 1.083}
{"bond": "C1-H16", "length_angstrom": 1.087}
{"bond": "C1-H17", "length_angstrom": 1.086}
{"bond": "C5-H18", "length_angstrom": 1.089}
{"bond": "C6-H19", "length_angstrom": 1.089}
{"bond": "C6-H20", "length_angstrom": 1.089}
{"bond": "C13-H21", "length_angstrom": 1.084}
{"bond": "C13-H22", "length_angstrom": 1.088}
{"bond": "C13-H23", "length_angstrom": 1.087}

{"angle": "C1-O2-C3", "value_degrees": 114.4}
{"angle": "O2-C3-O4", "value_degrees": 125.1}
{"angle": "O2-C3-C5", "value_degrees": 110.0}
{"angle": "O4-C3-C5", "value_degrees": 124.9}
{"angle": "C3-C5-C6", "value_degrees": 109.6}
{"angle": "C3-C5-O11", "value_degrees": 109.7}
{"angle": "C6-C5-O11", "value_degrees": 107.9}
{"angle": "C5-C6-C7", "value_degrees": 113.6}
{"angle": "C6-C7-F8", "value_degrees": 111.4}
{"angle": "C6-C7-F9", "value_degrees": 110.2}
{"angle": "C6-C7-F10", "value_degrees": 113.1}
{"angle": "F8-C7-F9", "value_degrees": 107.3}
{"angle": "F8-C7-F10", "value_degrees": 107.3}
{"angle": "F9-C7-F10", "value_degrees": 107.3}

CC(C)[C@](O)(C#N)Cc1ccc([N+](=O)[O-])cc1

{"bond": "C1-C2", "length_angstrom": 1.524}
{"bond": "C2-C3", "length_angstrom": 1.524}
{"bond": "C2-C4", "length_angstrom": 1.538}
{"bond": "C4-O5", "length_angstrom": 1.413}
{"bond": "C4-C6", "length_angstrom": 1.486}
{"bond": "C6#N7", "length_angstrom": 1.157}
{"bond": "C4-C8", "length_angstrom": 1.544}
{"bond": "C8-C9", "length_angstrom": 1.503}
{"bond": "C9:C10", "length_angstrom": 1.397}
{"bond": "C10:C11", "length_angstrom": 1.387}
{"bond": "C11:C12", "length_angstrom": 1.386}
{"bond": "C12-N13", "length_angstrom": 1.469}
{"bond": "N13=O14", "length_angstrom": 1.222}
{"bond": "N13-O15", "length_angstrom": 1.221}
{"bond": "C12:C16", "length_angstrom": 1.385}
{"bond": "C16:C17", "length_angstrom": 1.389}
{"bond": "C17:C9", "length_angstrom": 1.397}
{"bond": "C1-H18", "length_angstrom": 1.088}
{"bond": "C1-H19", "length_angstrom": 1.089}
{"bond": "C1-H20", "length_angstrom": 1.091}
{"bond": "C2-H21", "length_angstrom": 1.093}
{"bond": "C3-H22", "length_angstrom": 1.091}
{"bond": "C3-H23", "length_angstrom": 1.086}
{"bond": "C3-H24", "length_angstrom": 1.089}
{"bond": "O5-H25", "length_angstrom": 0.963}
{"bond": "C8-H26", "length_angstrom": 1.091}
{"bond": "C8-H27", "length_angstrom": 1.088}
{"bond": "C10-H28", "length_angstrom": 1.081}
{"bond": "C11-H29", "length_angstrom": 1.078}
{"bond": "C16-H30", "length_angstrom": 1.078}
{"bond": "C17-H31", "length_angstrom": 1.082}

{"angle": "C1-C2-C3", "value_degrees": 110.5}
{"angle": "C1-C2-C4", "value_degrees": 112.4}
{"angle": "C3-C2-C4", "value_degrees": 111.1}
{"angle": "C2-C4-O5", "value_degrees": 106.3}
{"angle": "C2-C4-C6", "value_degrees": 109.6}
{"angle": "C2-C4-C8", "value_degrees": 111.8}
{"angle": "O5-C4-C6", "value_degrees": 109.8}
{"angle": "O5-C4-C8", "value_degrees": 110.7}
{"angle": "C6-C4-C8", "value_degrees": 108.5}
{"angle": "C4-C6-N7", "value_degrees": 178.3}
{"angle": "C4-C8-C9", "value_degrees": 112.6}
{"angle": "C8-C9-C10", "value_degrees": 120.6}
{"angle": "C8-C9-C17", "value_degrees": 120.3}
{"angle": "C10-C9-C17", "value_degrees": 119.0}

CP(C)[C@]1(C(F)F)CNC[C@H]2C[C@H]21

{"bond": "C1-P2", "length_angstrom": 1.838}
{"bond": "P2-C3", "length_angstrom": 1.836}
{"bond": "P2-C4", "length_angstrom": 1.887}
{"bond": "C4-C5", "length_angstrom": 1.518}
{"bond": "C5-F6", "length_angstrom": 1.365}
{"bond": "C5-F7", "length_angstrom": 1.368}
{"bond": "C4-C8", "length_angstrom": 1.544}
{"bond": "C8-N9", "length_angstrom": 1.454}
{"bond": "N9-C10", "length_angstrom": 1.454}
{"bond": "C10-C11", "length_angstrom": 1.514}
{"bond": "C11-C12", "length_angstrom": 1.498}
{"bond": "C12-C13", "length_angstrom": 1.513}
{"bond": "C13-C4", "length_angstrom": 1.529}
{"bond": "C13-C11", "length_angstrom": 1.506}
{"bond": "C1-H14", "length_angstrom": 1.090}
{"bond": "C1-H15", "length_angstrom": 1.091}
{"bond": "C1-H16", "length_angstrom": 1.088}
{"bond": "C3-H17", "length_angstrom": 1.087}
{"bond": "C3-H18", "length_angstrom": 1.090}
{"bond": "C3-H19", "length_angstrom": 1.090}
{"bond": "C5-H20", "length_angstrom": 1.089}
{"bond": "C8-H21", "length_angstrom": 1.091}
{"bond": "C8-H22", "length_angstrom": 1.089}
{"bond": "N9-H23", "length_angstrom": 1.011}
{"bond": "C10-H24", "length_angstrom": 1.090}
{"bond": "C10-H25", "length_angstrom": 1.093}
{"bond": "C11-H26", "length_angstrom": 1.082}
{"bond": "C12-H27", "length_angstrom": 1.079}
{"bond": "C12-H28", "length_angstrom": 1.079}
{"bond": "C13-H29", "length_angstrom": 1.084}

{"angle": "C1-P2-C3", "value_degrees": 98.4}
{"angle": "C1-P2-C4", "value_degrees": 100.0}
{"angle": "C3-P2-C4", "value_degrees": 103.8}
{"angle": "P2-C4-C5", "value_degrees": 106.1}
{"angle": "P2-C4-C8", "value_degrees": 113.9}
{"angle": "P2-C4-C13", "value_degrees": 104.7}
{"angle": "C5-C4-C8", "value_degrees": 110.4}
{"angle": "C5-C4-C13", "value_degrees": 108.8}
{"angle": "C8-C4-C13", "value_degrees": 112.6}
{"angle": "C4-C5-F6", "value_degrees": 111.2}
{"angle": "C4-C5-F7", "value_degrees": 111.2}
{"angle": "F6-C5-F7", "value_degrees": 105.1}
{"angle": "C4-C8-N9", "value_degrees": 115.9}
{"angle": "C8-N9-C10", "value_degrees": 111.4}

CP(C)[C@]1(C(F)F)CNC[C@H]2C[C@@H]21

{"bond": "C1-P2", "length_angstrom": 1.838}
{"bond": "P2-C3", "length_angstrom": 1.833}
{"bond": "P2-C4", "length_angstrom": 1.862}
{"bond": "C4-C5", "length_angstrom": 1.515}
{"bond": "C5-F6", "length_angstrom": 1.364}
{"bond": "C5-F7", "length_angstrom": 1.360}
{"bond": "C4-C8", "length_angstrom": 1.574}
{"bond": "C8-N9", "length_angstrom": 1.476}
{"bond": "N9-C10", "length_angstrom": 1.498}
{"bond": "C10-C11", "length_angstrom": 1.500}
{"bond": "C11-C12", "length_angstrom": 1.508}
{"bond": "C12-C13", "length_angstrom": 1.502}
{"bond": "C13-C4", "length_angstrom": 1.521}
{"bond": "C13-C11", "length_angstrom": 1.501}
{"bond": "C1-H14", "length_angstrom": 1.089}
{"bond": "C1-H15", "length_angstrom": 1.087}
{"bond": "C1-H16", "length_angstrom": 1.090}
{"bond": "C3-H17", "length_angstrom": 1.090}
{"bond": "C3-H18", "length_angstrom": 1.089}
{"bond": "C3-H19", "length_angstrom": 1.088}
{"bond": "C5-H20", "length_angstrom": 1.092}
{"bond": "C8-H21", "length_angstrom": 1.098}
{"bond": "C8-H22", "length_angstrom": 1.091}
{"bond": "N9-H23", "length_angstrom": 1.010}
{"bond": "C10-H24", "length_angstrom": 1.094}
{"bond": "C10-H25", "length_angstrom": 1.091}
{"bond": "C11-H26", "length_angstrom": 1.084}
{"bond": "C12-H27", "length_angstrom": 1.081}
{"bond": "C12-H28", "length_angstrom": 1.081}
{"bond": "C13-H29", "length_angstrom": 1.085}

{"angle": "C1-P2-C3", "value_degrees": 100.1}
{"angle": "C1-P2-C4", "value_degrees": 103.4}
{"angle": "C3-P2-C4", "value_degrees": 103.4}
{"angle": "P2-C4-C5", "value_degrees": 119.0}
{"angle": "P2-C4-C8", "value_degrees": 108.8}
{"angle": "P2-C4-C13", "value_degrees": 110.6}
{"angle": "C5-C4-C8", "value_degrees": 107.6}
{"angle": "C5-C4-C13", "value_degrees": 107.3}
{"angle": "C8-C4-C13", "value_degrees": 102.0}
{"angle": "C4-C5-F6", "value_degrees": 112.2}
{"angle": "C4-C5-F7", "value_degrees": 111.7}
{"angle": "F6-C5-F7", "value_degrees": 106.6}
{"angle": "C4-C8-N9", "value_degrees": 111.5}
{"angle": "C8-N9-C10", "value_degrees": 115.8}